## Calculated bonds broken and formed (isolated molecules, 298.15 K, bond dissociation enthalpies in kcal/mol, machine-learned potential, ±0.5 kcal/mol)

NC(=O)CCCCF + hydrogen fluoride, F -> FCCCF + acetamide, CC(N)=O; broken C-C in NC(=O)CCCCF 87.0, F-H in hydrogen fluoride, F 136.3; formed C-F in FCCCF 113.3, C-H in acetamide, CC(N)=O 98.5; ΔH 223.3 - 211.8 = 11.5 kcal/mol

NC(=O)CCCS + methane, C -> CSCCCC(N)=O + hydrogen, [H][H]; broken S-H in NC(=O)CCCS 86.2, C-H in methane, C 104.7; formed S-C in CSCCCC(N)=O 73.5, H-H in hydrogen, [H][H] 104.1; ΔH 190.9 - 177.6 = 13.3 kcal/mol